Bond dissociation enthalpies, calculated (isolated molecules, 298.15 K, ±0.5 kcal/mol)

CS(=O)c1c[nH]c2ccccc12

bond  radicals formed                                  bond dissociation enthalpy (kcal/mol)
C-H   CS(=O)c1[c][nH]c2ccccc12 + hydrogen atom, [H]    120.6
C-H   CS(=O)c1c[nH]c2[c]cccc12 + hydrogen atom, [H]    113.6
C-H   CS(=O)c1c[nH]c2cc[c]cc12 + hydrogen atom, [H]    113.3
C-H   CS(=O)c1c[nH]c2c[c]ccc12 + hydrogen atom, [H]    113.2
C-H   CS(=O)c1c[nH]c2ccc[c]c12 + hydrogen atom, [H]    112.9
C-H   [CH2]S(=O)c1c[nH]c2ccccc12 + hydrogen atom, [H]  102.1
N-H   CS(=O)C1=C[N]c2ccccc21 + hydrogen atom, [H]      92.8
C-S   C[S]=O + [c]1c[nH]c2ccccc12                      73.1
C-S   methyl radical, [CH3] + O=[S]c1c[nH]c2ccccc12    51.2

CSc1c[nH]c2ccccc12

bond  radicals formed                              bond dissociation enthalpy (kcal/mol)
C-H   CSc1[c][nH]c2ccccc12 + hydrogen atom, [H]    119.9
C-H   CSc1c[nH]c2ccc[c]c12 + hydrogen atom, [H]    113.7
C-H   CSc1c[nH]c2[c]cccc12 + hydrogen atom, [H]    113.4
C-H   CSc1c[nH]c2cc[c]cc12 + hydrogen atom, [H]    113.0
C-H   CSc1c[nH]c2c[c]ccc12 + hydrogen atom, [H]    113.0
C-H   [CH2]Sc1c[nH]c2ccccc12 + hydrogen atom, [H]  94.4
C-S   C[S] + [c]1c[nH]c2ccccc12                    94.0
N-H   CSC1=C[N]c2ccccc21 + hydrogen atom, [H]      85.5
C-S   methyl radical, [CH3] + [S]c1c[nH]c2ccccc12  61.6

Cc1c[nH]c2ccccc12

bond  radicals formed                             bond dissociation enthalpy (kcal/mol)
C-H   Cc1[c][nH]c2ccccc12 + hydrogen atom, [H]    119.1
C-H   Cc1c[nH]c2[c]cccc12 + hydrogen atom, [H]    113.3
C-H   Cc1c[nH]c2cc[c]cc12 + hydrogen atom, [H]    113.0
C-H   Cc1c[nH]c2ccc[c]c12 + hydrogen atom, [H]    113.0
C-H   Cc1c[nH]c2c[c]ccc12 + hydrogen atom, [H]    112.9
C-C   methyl radical, [CH3] + [c]1c[nH]c2ccccc12  110.5
N-H   CC1=C[N]c2ccccc21 + hydrogen atom, [H]      89.8
C-H   [CH2]c1c[nH]c2ccccc12 + hydrogen atom, [H]  89.1